Reaction energies (calculated, isolated molecules, 298.15 K, from a machine-learned potential, ±3 kJ/mol)

{"reaction": "N#CCC(=O)c1cccc(CN)c1 + C#N -> N#CCC(O)(C#N)c1cccc(CN)c1", "reaction_enthalpy_kj_per_mol": -33.6, "gibbs_energy_of_reaction_kj_per_mol": 14.0, "log10_k": -2.4}
{"reaction": "N#CCC(=O)c1cccc(CN)c1 + O -> N#CCC(O)(O)c1cccc(CN)c1", "reaction_enthalpy_kj_per_mol": -23.0, "gibbs_energy_of_reaction_kj_per_mol": 25.8, "log10_k": -4.5}
{"reaction": "N#CCC(=O)c1cccc(CN)c1 + ClCl -> N#CC(Cl)C(=O)c1cccc(CN)c1 + Cl", "reaction_enthalpy_kj_per_mol": -86.1, "gibbs_energy_of_reaction_kj_per_mol": -82.9, "log10_k": 14.5}
{"reaction": "N#CCC(=O)c1cccc(CN)c1 + C -> CCC#N + NCc1cccc(C=O)c1", "reaction_enthalpy_kj_per_mol": 20.8, "gibbs_energy_of_reaction_kj_per_mol": 10.9, "log10_k": -1.9}
{"reaction": "N#CCC(=O)c1cccc(CO)c1 + ClCl -> N#CCC(=O)c1cccc(CO)c1Cl + Cl", "reaction_enthalpy_kj_per_mol": -106.0, "gibbs_energy_of_reaction_kj_per_mol": -102.4, "log10_k": 17.9}
{"reaction": "N#CCC(=O)c1cccc(CO)c1 + [H][H] -> N#CCC(O)c1cccc(CO)c1", "reaction_enthalpy_kj_per_mol": -60.9, "gibbs_energy_of_reaction_kj_per_mol": -25.5, "log10_k": 4.5}
{"reaction": "N#CCC(=O)c1cccc(CO)c1 + CO -> COC(O)(CC#N)c1cccc(CO)c1", "reaction_enthalpy_kj_per_mol": -41.6, "gibbs_energy_of_reaction_kj_per_mol": 12.7, "log10_k": -2.2}
{"reaction": "N#CCC(=O)c1cccc(CO)c1 + C -> CCC#N + O=Cc1cccc(CO)c1", "reaction_enthalpy_kj_per_mol": 21.4, "gibbs_energy_of_reaction_kj_per_mol": 11.3, "log10_k": -2.0}